Electron affinities of radicals, computed (isolated molecules, 298.15 K, ±0.6 kcal/mol):

{"radical": "C=CC(OC=Cc1ccc([NH])cc1)C(C)(C)C", "anion": "C=CC(OC=Cc1ccc([NH-])cc1)C(C)(C)C", "electron_affinity_kcal_per_mol": 39.0}